**Geometry and vibrations, computed (isolated molecules, Å, at the energy minimum)**

C=C[C@H](F)C[C@@H](C=C)C(C)(C)C, C11H19F

31
C11H19F
C 0.1537 -2.5539 -1.4007
H -1.9290 1.6798 -0.2985
H -1.7691 2.2988 -1.9376
C 0.2836 0.7456 -2.7840
H 1.7964 -0.6594 4.1888
H 0.0697 -2.1100 1.5192
C 0.1658 -0.2204 -0.4743
C -0.2245 -0.0414 0.9992
C -1.6026 1.4245 -1.3068
H 1.2346 -2.6053 -1.3698
C 0.7299 -0.7380 4.3370
H -1.1580 -1.0536 3.4752
C 0.7117 2.2155 -0.8406
H -1.5806 -1.4521 -1.0461
C -0.4947 -1.4571 -1.0108
F 1.7406 -1.0595 1.8235
C 0.3502 -1.1233 1.8956
H 0.3450 -0.6269 5.3396
H 0.1234 0.9169 1.3850
H 0.6106 3.0572 -1.5270
C -0.0890 -0.9702 3.3150
H -1.3124 -0.0596 1.1053
H 1.7685 1.9491 -0.7872
H 0.3975 2.5589 0.1440
H 1.3319 0.4460 -2.8373
C -0.1246 1.0364 -1.3400
H -2.2392 0.6231 -1.6822
H 0.1539 1.6376 -3.3982
H -0.3765 -3.4245 -1.7598
H 1.2478 -0.3783 -0.5113
H -0.3143 -0.0561 -3.2152

Frequencies (harmonic, cm-1): 26, 48, 65, 74, 98, 147, 210, 228, 240, 265, 272, 279, 306, 321, 342, 356, 410, 429, 451, 471, 539, 606, 667, 681, 792, 832, 904, 938, 941, 949, 951, 952, 960, 1004, 1008, 1017, 1023, 1030, 1040, 1063, 1111, 1146, 1168, 1220, 1257, 1261, 1274, 1295, 1317, 1322, 1348, 1357, 1390, 1397, 1404, 1406, 1431, 1454, 1462, 1476, 1487, 1492, 1493, 1513, 1516, 1525, 1688, 1698, 3026, 3029, 3030, 3036, 3043, 3052, 3098, 3099, 3102, 3105, 3110, 3117, 3118, 3131, 3142, 3156, 3168, 3232, 3256
Zero-point energy: 7.494 eV
Entropy at 298.15 K (vibrations below 60 cm^-1 counted as 60): 497.7 J/(mol K)
Rotational constants (GHz): 1.384, 0.534, 0.465

C=C[C@H](F)C[C@H](C=C)C(F)(F)F, C8H10F4

22
C8H10F4
C 2.1687 1.7308 2.5239
H -0.0473 0.5200 1.9281
H -0.9262 -2.8893 -1.9526
C -2.0685 0.3287 -0.3185
H -0.9509 -1.4327 -0.0705
C 0.4494 0.2083 -0.1631
C 2.0567 0.7139 1.6730
F -2.1826 0.6110 0.9882
H 1.2841 -0.2424 -0.7018
H 0.4211 1.2639 -0.4381
C -0.8223 -2.0249 -2.5945
F 0.8026 -1.2728 1.6323
F -3.1865 -0.3059 -0.6772
C -0.7804 -0.7940 -2.0927
H 3.1244 2.1848 2.7388
H -0.6768 0.0604 -2.7520
C 0.7479 0.0929 1.3207
C -0.8352 -0.4983 -0.6206
H -0.7541 -2.1984 -3.6580
H 1.2998 2.1368 3.0247
H 2.9291 0.3040 1.1771
F -2.0530 1.5032 -0.9672

Frequencies (harmonic, cm-1): 18, 50, 62, 75, 99, 132, 210, 230, 264, 280, 339, 367, 388, 424, 494, 539, 551, 580, 639, 694, 725, 812, 880, 940, 953, 960, 975, 1014, 1018, 1038, 1078, 1116, 1135, 1174, 1187, 1216, 1251, 1273, 1295, 1317, 1328, 1340, 1365, 1405, 1414, 1467, 1472, 1483, 1698, 1699, 3054, 3087, 3101, 3116, 3148, 3149, 3162, 3166, 3243, 3245
Zero-point energy: 4.583 eV
Entropy at 298.15 K (vibrations below 60 cm^-1 counted as 60): 470.9 J/(mol K)
Rotational constants (GHz): 1.303, 0.577, 0.486

C=C[C@H](C=O)C[C@H](F)C=C, C8H11FO

21
C8H11FO
F 1.1124 -2.0864 0.0663
C 1.0242 1.9841 0.3634
C -0.0237 -1.6766 0.7623
O -2.1006 1.1746 0.2531
C 0.1874 -0.2352 1.1976
C 2.0265 2.4746 -0.3633
H 2.5342 3.3834 -0.0758
C -1.1103 1.1956 -0.4359
H -1.1390 1.6271 -1.4513
H 1.1149 -0.1954 1.7682
H 0.7514 0.2576 -0.8347
H -2.1120 -2.4474 -1.9096
C -1.2347 -1.8783 -0.0898
H -0.0864 -2.3111 1.6492
C 0.2625 0.7320 0.0194
C -1.2017 -2.3297 -1.3410
H 2.3697 1.9710 -1.2571
H 0.6965 2.5057 1.2567
H -0.2678 -2.5967 -1.8131
H -2.1740 -1.6084 0.3774
H -0.6296 0.0595 1.8580

Frequencies (harmonic, cm-1): 48, 67, 83, 90, 115, 181, 231, 271, 285, 329, 378, 410, 531, 588, 650, 698, 733, 815, 898, 923, 946, 953, 969, 982, 1017, 1020, 1023, 1066, 1130, 1146, 1158, 1241, 1268, 1312, 1321, 1326, 1355, 1392, 1396, 1421, 1454, 1458, 1475, 1684, 1696, 1775, 2942, 3048, 3058, 3063, 3110, 3144, 3153, 3160, 3177, 3242, 3256
Zero-point energy: 4.691 eV
Entropy at 298.15 K (vibrations below 60 cm^-1 counted as 60): 436.1 J/(mol K)
Rotational constants (GHz): 1.784, 0.955, 0.755

C=C[C@H](CC#N)C[C@@H](F)C=C, C9H12FN

23
C9H12FN
H -0.1212 1.8561 0.7177
H -1.4023 0.3720 1.8064
C -2.5936 0.4522 0.1013
H 3.3605 1.9822 0.8369
H -0.9632 -4.0367 -1.2308
H 1.1805 -0.3912 -0.8759
F 1.3774 0.8012 1.5134
C -0.5335 -0.9320 0.2956
C 1.6619 2.1913 -0.3830
H 0.0934 -1.3752 1.0703
C -1.7386 -0.3018 1.0189
C 2.9238 2.4332 -0.0415
C 0.7443 1.2851 0.3700
H -2.3356 -1.0832 1.4868
H -1.6440 -1.7109 -1.4451
C -0.6185 -3.2909 -0.5296
H 3.5396 3.0918 -0.6352
C -0.9853 -2.0157 -0.6371
H -0.2782 0.4881 -1.3154
N -3.2310 1.0500 -0.6561
H 1.2264 2.6513 -1.2623
C 0.2969 0.1023 -0.4693
H 0.0402 -3.6194 0.2640

Frequencies (harmonic, cm-1): 43, 51, 66, 94, 99, 140, 182, 260, 283, 313, 329, 358, 383, 452, 485, 600, 640, 664, 721, 808, 862, 904, 941, 948, 952, 971, 1009, 1014, 1024, 1032, 1088, 1120, 1144, 1180, 1222, 1260, 1280, 1311, 1318, 1328, 1356, 1378, 1386, 1410, 1455, 1467, 1480, 1486, 1695, 1700, 2294, 3038, 3042, 3067, 3076, 3098, 3117, 3138, 3146, 3160, 3171, 3238, 3258
Zero-point energy: 5.179 eV
Entropy at 298.15 K (vibrations below 60 cm^-1 counted as 60): 459.7 J/(mol K)
Rotational constants (GHz): 1.449, 0.674, 0.546

C=C[C@H](CCO)C[C@H](F)C=C, C9H15FO

26
C9H15FO
H 1.7283 1.9151 -1.5088
O 1.6996 3.7141 -0.4693
C -2.6808 -1.3706 -0.5454
C 1.8848 -1.8060 1.5493
H -2.6715 -1.9048 -2.5772
H 1.3192 -0.3166 -0.5087
H 0.1642 2.5524 -1.0119
H -4.3365 -1.6616 -1.8023
H 2.3030 1.5200 0.9003
H -1.2729 0.3934 0.9287
F -0.5416 -1.7240 -1.4868
C -1.2040 -1.3321 -0.3251
H 0.6825 2.0210 1.3553
C 0.7875 0.1055 0.3483
H 2.0922 -2.3572 2.4549
C -3.2612 -1.6602 -1.7064
H 2.6161 3.6356 -0.1986
C 1.1139 -0.7198 1.5571
C 1.1929 2.4071 -0.6900
H -0.9706 0.7234 -0.7716
H -0.9193 -2.0519 0.4462
H -3.2804 -1.1313 0.3255
H 2.3266 -2.1699 0.6306
C 1.2637 1.5469 0.5601
C -0.7150 0.0541 0.0507
H 0.6792 -0.3827 2.4949

Frequencies (harmonic, cm-1): 34, 60, 66, 71, 80, 114, 166, 183, 262, 278, 292, 306, 325, 376, 435, 473, 537, 608, 668, 705, 784, 832, 902, 942, 949, 957, 990, 1007, 1015, 1023, 1040, 1054, 1092, 1099, 1112, 1144, 1179, 1192, 1261, 1279, 1288, 1316, 1320, 1334, 1362, 1363, 1392, 1393, 1403, 1438, 1454, 1463, 1476, 1494, 1525, 1692, 1699, 3010, 3020, 3030, 3044, 3050, 3068, 3094, 3115, 3124, 3145, 3157, 3168, 3236, 3257, 3841
Zero-point energy: 6.117 eV
Entropy at 298.15 K (vibrations below 60 cm^-1 counted as 60): 481.8 J/(mol K)
Rotational constants (GHz): 1.328, 0.577, 0.449

C=C[C@H](CCO)C[C@@H](F)C=C, C9H15FO

26
C9H15FO
C -0.9198 -2.0876 -1.2789
C 1.4525 -0.5461 1.3348
O -2.1088 -1.4792 -0.7819
C -1.6906 2.0967 -0.0788
H 1.6102 0.1646 -1.2874
H -0.1062 0.4017 -1.5895
H -0.6077 -1.6041 -2.2083
F 1.4292 2.6041 -1.3944
H -1.8855 1.0709 -0.3620
H -2.5448 2.7073 0.1767
H -0.5690 -0.2328 0.8122
H -0.0986 -2.6065 0.6224
C 0.8051 1.8827 -0.3618
H -1.0916 -3.1452 -1.4930
C 0.6637 0.4476 -0.8191
C 0.3524 -0.5353 0.3149
H 1.0950 -2.3281 -0.6384
H 2.4408 -0.8130 0.9683
H -2.8156 -1.6435 -1.4077
C 0.1541 -1.9596 -0.2191
H 1.4876 1.9369 0.4888
C -0.4617 2.6080 -0.0305
H 2.1189 -0.3113 3.3208
H -0.3207 3.6423 0.2599
C 1.2907 -0.2712 2.6282
H 0.3206 0.0008 3.0239

Frequencies (harmonic, cm-1): 40, 62, 77, 92, 134, 150, 160, 220, 274, 299, 304, 341, 358, 367, 419, 510, 532, 563, 685, 697, 804, 836, 913, 926, 941, 974, 999, 1005, 1019, 1024, 1030, 1041, 1086, 1105, 1127, 1153, 1183, 1212, 1252, 1266, 1297, 1311, 1326, 1330, 1337, 1363, 1390, 1393, 1428, 1454, 1463, 1470, 1482, 1499, 1537, 1692, 1697, 3016, 3030, 3038, 3053, 3055, 3078, 3092, 3102, 3123, 3143, 3147, 3165, 3234, 3239, 3855
Zero-point energy: 6.138 eV
Entropy at 298.15 K (vibrations below 60 cm^-1 counted as 60): 466.7 J/(mol K)
Rotational constants (GHz): 1.141, 0.769, 0.615